**Isomers, computed (gas phase, 298.15 K)**

C10H15FN4O4S2 (±1.3 kJ/mol):

isomer: relative enthalpy (kJ/mol)
CO/N=C/[C@@]1(N)[C@H](O)Sc2onnc2S[C@]1(F)[C@H](C)CO: 0
CO/N=C/[C@@]1(N)[C@H](O)Sc2onnc2S[C@]1(F)[C@@H](C)CO: 16
CO/N=C\[C@@]1(N)[C@@H](O)Sc2onnc2S[C@@]1(F)[C@H](C)CO: 19
CO/N=C\[C@@]1(N)[C@@H](O)Sc2onnc2S[C@@]1(F)[C@@H](C)CO: 28

C12H9FN2OS (±3 kJ/mol):

O/N=C/c1ccc2c(F)nc3c(c2c1)SCC3: 0
O=C(N[C@@]1(F)Cc2ncsc21)c1ccccc1: 13
C#Cc1ccccc1COc1nc(F)c(N)s1: 132

C7H6FNO (±0.8 kJ/mol):

F/N=C/C=C/c1ccco1: 0
F/N=C\C=C\c1ccco1: 1
F/N=C/C=C\c1ccco1: 6
F/N=C\C=C/c1ccco1: 8

C6H8O3S (±0.8 kJ/mol):

CSC(=O)/C=C\[C@@H](O)C=O: 0
CSC(=O)/C=C/[C@@H](O)C=O: 1

C8H13N (±1.7 kJ/mol):

CC(C)C1C=CNC=C1: 0
CC(C)N1C=CC=CC1: 33
CN(C)C1C=CCC=C1: 68
N[C@@H]1[C@@H]2[C@H](C3CCC3)[C@H]12: 236
C=C[C@@H]1[C@@H]2[C@H]1[C@H]2N(C)C: 255

C13H16O3 (±3 kJ/mol):

CCCC(=O)OC(=O)CCc1ccccc1: 0
COC(=O)[C@@H]1CCC[C@H](c2ccccc2)O1: 67
COC(=O)[C@@H]1C[C@@H](Cc2ccccc2)CO1: 83
O=C(/C=C/Cc1ccccc1)OCCCO: 94
C=CCC(=O)O[C@@H](C)COc1ccccc1: 126
O=C(CC1CCC1)OCOc1ccccc1: 145
COC[C@@H]1CC[C@@H](Oc2ccccc2)C1=O: 159
C=C(C)CC(=O)[C@@H](O)c1ccc(OC)cc1: 160
O=C(COc1ccccc1)OCC1CCC1: 162
Cc1ccc([C@@H](O)CC(=O)C[C@H]2CO2)cc1: 179
CC#CC[C@@](O)(OC)c1ccc(OC)cc1: 275
C#CCCC(OC)(OC)Oc1ccccc1: 318

C5H6BrNO3 (±1.9 kJ/mol):

O=C1NC(=O)[C@@H](CO)[C@@H]1Br: 0
COC(=O)[C@@H]1NC(=O)[C@H]1Br: 104
O=C(C[C@@H]1CO1)O/N=C\Br: 353

C13H16F2N3O4PS (±1.4 kJ/mol):

CP(C)[C@@H]1C[C@@H](C=O)[C@](OC=O)(C(=O)Nc2ncsc2C(F)F)N1: 0
CP(C)[C@@H]1C[C@H](C=O)[C@@](OC=O)(C(=O)Nc2ncsc2C(F)F)N1: 2
CP(C)[C@@H]1C[C@@H](C=O)[C@@](OC=O)(C(=O)Nc2ncsc2C(F)F)N1: 8
CP(C)[C@@H]1C[C@H](C=O)[C@](OC=O)(C(=O)Nc2ncsc2C(F)F)N1: 9